## Geometry (computed, gas phase, Å, at the energy minimum)

### C[P@](C[N+](=O)[O-])[C@@H]1C[C@H]2CCNC[C@]2(O)C1, C10H19N2O3P

35
C10H19N2O3P
H 0.058 0.800 -2.606
C -0.059 -1.010 0.205
H 2.538 1.422 0.537
H 1.671 -2.059 -1.615
H 1.124 -3.506 0.318
H 2.533 2.964 1.385
C 0.068 -3.476 0.009
C 0.326 0.466 -1.606
H -0.358 0.612 1.627
O -2.191 2.671 1.931
H 0.565 -2.084 -3.013
C -0.418 3.803 0.954
O -1.502 -1.013 -1.753
H 0.180 4.598 1.390
H 1.463 1.666 1.933
C 1.902 2.139 1.057
C -0.707 0.299 0.644
N -0.059 -3.314 -1.441
H -1.697 -2.355 0.537
H -1.230 4.208 0.358
P 0.675 2.780 -0.142
H -1.710 -1.956 -1.779
O -0.364 2.885 3.083
H -0.476 -2.410 1.805
C -0.369 1.305 -0.497
C 0.617 -2.109 -1.924
N -1.048 3.074 2.084
H 1.010 -0.973 0.454
H 1.415 0.506 -1.510
H -1.787 0.182 0.708
H -1.300 1.703 -0.905
H -0.387 -4.426 0.286
C -0.147 -0.944 -1.324
H 0.289 -4.132 -1.919
C -0.623 -2.318 0.727

Rotational constants (GHz): 0.955, 0.278, 0.258

### c1cn(CSc2cnc[nH]2)nn1, C6H7N5S

19
C6H7N5S
C 0.328 0.917 -1.640
H 3.535 0.931 -1.358
H -2.777 -1.157 2.166
H 0.177 1.302 -3.800
H -1.059 -0.845 4.347
N 1.464 0.833 -0.866
H -0.690 -1.427 -0.807
N 2.143 1.208 -2.944
C 0.774 1.155 -2.917
C -1.728 -0.937 2.235
C -1.342 -0.757 -0.252
C 2.517 0.992 -1.701
N 0.368 -0.505 2.807
N -0.954 -0.757 1.145
H 1.464 0.551 0.107
S -1.294 0.883 -1.018
H -2.366 -1.116 -0.302
C -0.869 -0.779 3.293
N 0.310 -0.491 1.505

Rotational constants (GHz): 1.955, 0.522, 0.430

### CS(=O)(=O)/C(=C/S)C1CC1, C6H10O2S2

20
C6H10O2S2
H 1.873 0.627 1.694
H -2.176 0.757 -0.775
C -1.823 0.358 -1.722
C 1.191 -1.566 -0.597
H 1.376 -2.050 1.657
H -2.170 0.978 -2.546
H -2.129 -0.675 -1.861
H 1.466 -1.795 -1.619
O 0.400 -0.230 -2.936
C 0.411 -0.504 -0.345
H 0.767 0.100 3.049
H -0.840 -0.810 1.391
S 1.845 -2.671 0.568
C -0.093 -0.128 1.000
H 0.070 2.072 0.761
C -0.218 1.302 1.458
H -1.061 1.533 2.091
S -0.060 0.444 -1.757
C 0.863 0.440 2.029
O 0.309 1.815 -1.540

Rotational constants (GHz): 1.353, 0.800, 0.581

### COc1cc(C(=O)O)[nH]n1, C5H6N2O3

16
C5H6N2O3
C -0.322 0.430 -0.872
N -0.603 -0.690 0.997
O -3.200 0.069 -1.343
H -0.481 0.929 -1.808
H -4.143 -0.136 -1.333
H 3.274 -0.606 0.454
H -1.009 -1.206 1.756
O -3.348 -1.042 0.607
C 0.877 0.276 -0.150
C 3.144 0.469 0.343
H 4.022 0.912 -0.114
H 2.961 0.906 1.323
C -2.692 -0.448 -0.214
N 0.709 -0.402 0.981
O 2.064 0.754 -0.543
C -1.254 -0.215 -0.085

Rotational constants (GHz): 4.495, 0.717, 0.621

### FC(F)(F)Oc1nc(NO/C=C/c2cccc3c2NCS3)ns1, C12H9F3N4O2S2

32
C12H9F3N4O2S2
F 6.867 0.346 3.476
S -1.320 -1.348 -4.209
O -0.486 1.262 1.908
H -0.206 -2.600 -2.476
O 5.002 -0.291 2.617
C 3.713 -0.136 2.253
C -1.945 -0.463 -1.833
H -4.741 0.415 -0.168
H -0.156 -0.778 -0.919
F 5.063 1.138 4.331
N -0.549 -0.597 -1.835
C -0.143 -1.571 -2.842
N 0.851 1.689 1.815
F 5.725 1.810 2.400
H -2.745 0.175 1.409
C -3.902 -0.734 -3.246
C -4.696 -0.281 -2.192
C 5.651 0.771 3.208
C -4.117 0.073 -0.983
N 1.485 -0.554 1.424
C -2.162 0.383 0.520
C -2.536 -0.827 -3.048
C 1.759 0.640 1.883
C -2.731 0.008 -0.778
H 0.861 -1.366 -3.204
S 2.862 -1.465 1.582
H -0.329 1.267 -0.160
H -5.767 -0.216 -2.316
C -0.973 0.970 0.655
H 0.998 2.362 2.555
H -4.342 -1.024 -4.189
N 3.007 0.941 2.366

Rotational constants (GHz): 0.562, 0.082, 0.075

### N[C@]1(F)C[C@H](S(N)(=O)=O)CN1, C4H10FN3O2S

21
C4H10FN3O2S
H 3.203 -1.387 -0.120
H -0.100 -1.775 -0.762
H -0.468 0.812 -2.051
H -0.256 1.925 0.027
O -0.840 1.055 2.613
C -0.639 0.136 -1.218
H 1.922 1.091 0.515
N 2.336 -1.687 -0.542
H -2.983 1.836 1.621
N 0.237 -1.024 -1.354
C -0.220 0.841 0.096
C 1.190 0.297 0.399
N -2.731 1.093 0.986
H -1.682 -0.167 -1.228
H -3.458 0.397 0.902
O -1.488 -1.018 1.389
H 1.195 -0.321 1.295
S -1.303 0.401 1.430
F 2.051 0.269 -1.786
C 1.494 -0.590 -0.812
H 2.541 -2.183 -1.399

Rotational constants (GHz): 2.126, 0.626, 0.603